## Conformers of C[Si](C)(C)c1ccc2nc[nH]c2c1, calculated (isolated molecules, atoms numbered as in the SMILES, hydrogens last, machine-learned potential, ±0.4 kJ/mol)

conformer: shape, ΔE (kJ/mol)
- 1: C1-Si2-C5-C6 -180°, 0.00
- 2: C1-Si2-C5-C6 0°, 1.24